Computed electron affinities of radicals (gas phase, 298.15 K, ±2 kJ/mol)

radical: anion; electron affinity (kJ/mol)
C=CC1CCCC1[N]C(C)=O: C=CC1CCCC1[N-]C(C)=O; 263.9
[CH2]C(=O)NC1CCCC1C=C: C=CC1CCCC1NC([CH2-])=O; 156.8
[CH2]C(=O)OCC(=O)Nc1cccc(N)c1: [CH2-]C(=O)OCC(=O)Nc1cccc(N)c1; 250.7
CC(=O)O[CH]C(=O)Nc1cccc(N)c1: CC(=O)O[CH-]C(=O)Nc1cccc(N)c1; 180.7
CC(=O)OCC(=O)[N]c1cccc(N)c1: CC(=O)OCC(=O)[N-]c1cccc(N)c1; 271.4
CC(=O)OCC(=O)Nc1cccc([NH])c1: CC(=O)OCC(=O)Nc1cccc([NH-])c1; 195.1
[CH2]C(=O)CNCN: [CH2-]C(=O)CNCN; 203.0
CC(=O)[CH]NCN: CC(=O)[CH-]NCN; 129.3
CC(=O)C[N]CN: CC(=O)C[N-]CN; 136.2
CC(=O)CNC[NH]: CC(=O)CNC[NH-]; 116.8